Calculated bonds broken and formed (gas phase, 298.15 K, bond dissociation enthalpies in kJ/mol, from a machine-learned potential, ±2 kJ/mol)

Nc1cc(CO)no1 + O → OCO + Nc1ccno1; broken C-C in Nc1cc(CO)no1 435.3, O-H in O 496.4; formed C-O in OCO 412.8, C-H in Nc1ccno1 485.1; ΔH 931.7 - 897.9 = 33.8 kJ/mol

Nc1cc(Cc2ccccc2)no1 + Cl → Nc1cc(Cc2ccccc2Cl)no1 + [H][H]; broken C-H in Nc1cc(Cc2ccccc2)no1 471.2, Cl-H in Cl 431.1; formed C-Cl in Nc1cc(Cc2ccccc2Cl)no1 406.8, H-H in [H][H] 435.4; ΔH 902.3 - 842.2 = 60.1 kJ/mol